Calculated conformers (isolated molecules, atoms numbered as in the SMILES, hydrogens last, machine-learned potential, ±0.4 kJ/mol)

C#C[C@H](C)CCF:

conformer: shape | ΔE (kJ/mol)
- 1: C2-C3-C5-C6 -63°; C3-C5-C6-F7 -64° | 0.00
- 2: C2-C3-C5-C6 -61°; C3-C5-C6-F7 -179° | 3.65
- 3: C2-C3-C5-C6 -176°; C3-C5-C6-F7 57° | 4.23
- 4: C2-C3-C5-C6 61°; C3-C5-C6-F7 74° | 5.66
- 5: C2-C3-C5-C6 -173°; C3-C5-C6-F7 175° | 8.69

C#C[C@H](C)CCSC:

- 1: C2-C3-C5-C6 -62°; C3-C5-C6-S7 -64°; C5-C6-S7-C8 -69° | 0.00
- 2: C2-C3-C5-C6 -61°; C3-C5-C6-S7 -63°; C5-C6-S7-C8 99° | 1.28
- 3: C2-C3-C5-C6 -61°; C3-C5-C6-S7 -179°; C5-C6-S7-C8 -72° | 1.46
- 4: C2-C3-C5-C6 -60°; C3-C5-C6-S7 -67°; C5-C6-S7-C8 177° | 1.71
- 5: C2-C3-C5-C6 -60°; C3-C5-C6-S7 -180°; C5-C6-S7-C8 71° | 1.96

C#C[C@H](C)CC[N+](=O)[O-]:

- 1: C2-C3-C5-C6 -58°; C3-C5-C6-N7 -66°; C5-C6-N7-O8 155° | 0.00
- 2: C2-C3-C5-C6 -59°; C3-C5-C6-N7 -177°; C5-C6-N7-O8 -91° | 3.17
- 3: C2-C3-C5-C6 -179°; C3-C5-C6-N7 58°; C5-C6-N7-O8 -109° | 4.58
- 4: C2-C3-C5-C6 61°; C3-C5-C6-N7 78°; C5-C6-N7-O8 -138° | 4.72
- 5: C2-C3-C5-C6 61°; C3-C5-C6-N7 -179°; C5-C6-N7-O8 -87° | 6.01

C#CCC[C@H](C)C#C:

- 1: C2-C3-C4-C5 179°; C3-C4-C5-C6 -176° | 0.00
- 2: C2-C3-C4-C5 177°; C3-C4-C5-C6 63° | 3.07
- 3: C2-C3-C4-C5 -175°; C3-C4-C5-C6 -63° | 4.77
- 4: C2-C3-C4-C5 -83°; C3-C4-C5-C6 62° | 6.72
- 5: C2-C3-C4-C5 82°; C3-C4-C5-C6 -63° | 8.67

C#CCC[C@H](C)C=C:

- 1: C2-C3-C4-C5 62°; C3-C4-C5-C6 -174°; C4-C5-C7-C8 -114° | 0.00
- 2: C2-C3-C4-C5 178°; C3-C4-C5-C6 -175°; C4-C5-C7-C8 -118° | 1.91
- 3: C2-C3-C4-C5 -57°; C3-C4-C5-C6 -60°; C4-C5-C7-C8 -117° | 3.78
- 4: C2-C3-C4-C5 -58°; C3-C4-C5-C6 -61°; C4-C5-C7-C8 121° | 4.05
- 5: C2-C3-C4-C5 -176°; C3-C4-C5-C6 -63°; C4-C5-C7-C8 -117° | 5.87

C#CCC[C@H](C)CC:

- 1: C2-C3-C4-C5 -58°; C3-C4-C5-C6 -61°; C4-C5-C7-C8 -173° | 0.00
- 2: C2-C3-C4-C5 -58°; C3-C4-C5-C6 -58°; C4-C5-C7-C8 -63° | 0.40
- 3: C2-C3-C4-C5 58°; C3-C4-C5-C6 -179°; C4-C5-C7-C8 57° | 1.35
- 4: C2-C3-C4-C5 -174°; C3-C4-C5-C6 -59°; C4-C5-C7-C8 -62° | 1.95
- 5: C2-C3-C4-C5 174°; C3-C4-C5-C6 -173°; C4-C5-C7-C8 -178° | 2.26